**Computed torsional energies of Fc1ccc(CP)cc1 (gas phase, the rest relaxed at each angle, atoms numbered as in the SMILES, hydrogens last, ±0.004 eV)**

{"c4_c5_c6_p7_angle_degrees": -120, "energy_ev": 0.028}
{"c4_c5_c6_p7_angle_degrees": -60, "energy_ev": 0.029}
{"c4_c5_c6_p7_angle_degrees": 0, "energy_ev": 0.085}
{"c4_c5_c6_p7_angle_degrees": 60, "energy_ev": 0.029}
{"c4_c5_c6_p7_angle_degrees": 120, "energy_ev": 0.028}
{"c4_c5_c6_p7_angle_degrees": 180, "energy_ev": 0.085}